Computed reaction enthalpies from bond strengths (isolated molecules, 298.15 K, bond dissociation enthalpies in kJ/mol, from a machine-learned potential, ±2 kJ/mol)

N#CC1CCCC(S)O1 + CCl (chloromethane) -> C (methane) + N#CC1CCC(Cl)C(S)O1; broken H-C in N#CC1CCCC(S)O1 415.6, C-Cl in CCl (chloromethane) 349.7; formed H-C in C (methane) 438.0, C-Cl in N#CC1CCC(Cl)C(S)O1 344.0; ΔH 765.3 - 782.0 = -16.7 kJ/mol